Computed conformers (isolated molecules, atoms numbered as in the SMILES, hydrogens last, ±0.4 kJ/mol)

CS[C@H]1ONCC[C@@H](S[C@H](O)n2cnnc2C)[C@@H]1C[Si](C)(C)C:

conformer	shape	relative energy (kJ/mol)
1	C1-S2-C3-O4 66°; C7-C8-S9-C10 -141°; C8-S9-C10-O11 179°; S9-C10-O11-H35 -57°; S9-C10-N12-C13 27°	0.00
2	C1-S2-C3-O4 67°; C7-C8-S9-C10 -69°; C8-S9-C10-O11 -51°; S9-C10-O11-H35 -53°; S9-C10-N12-C13 36°	1.13
3	C1-S2-C3-O4 68°; C7-C8-S9-C10 -65°; C8-S9-C10-O11 84°; S9-C10-O11-H35 33°; S9-C10-N12-C13 102°	3.97
4	C1-S2-C3-O4 -64°; C7-C8-S9-C10 88°; C8-S9-C10-O11 -150°; S9-C10-O11-H35 -60°; S9-C10-N12-C13 20°	8.04
5	C1-S2-C3-O4 -55°; C7-C8-S9-C10 -94°; C8-S9-C10-O11 -176°; S9-C10-O11-H35 52°; S9-C10-N12-C13 -106°	12.87

N[C@H]1C[C@H](c2ccccc2)CCC1=O:

conformer	shape	relative energy (kJ/mol)
1	H15-N1-C2-C3 -160°; C3-C4-C5-C6 -55°	0.00
2	H15-N1-C2-C3 -53°; C3-C4-C5-C6 143°	0.58
3	H15-N1-C2-C3 -58°; C3-C4-C5-C6 -49°	0.69
4	H15-N1-C2-C3 -151°; C3-C4-C5-C6 -48°	1.12
5	H15-N1-C2-C3 -62°; C3-C4-C5-C6 -73°	10.14

N[C@H]1C[C@@H](c2ccccc2)CCC1=O:

conformer	shape	relative energy (kJ/mol)
1	H15-N1-C2-C3 -176°; C3-C4-C5-C6 -119°	0.00
2	H15-N1-C2-C3 -52°; C3-C4-C5-C6 -88°	19.72
3	H15-N1-C2-C3 -50°; C3-C4-C5-C6 77°	19.82
4	H15-N1-C2-C3 177°; C3-C4-C5-C6 -108°	25.27

CS[N@]1C[C@H]1C(F)(F)F:

conformer	shape	relative energy (kJ/mol)
1	C1-S2-N3-C4 166°; C4-C5-C6-F7 23°	0.00
2	C1-S2-N3-C4 -106°; C4-C5-C6-F7 -94°	1.76
3	C1-S2-N3-C4 -144°; C4-C5-C6-F7 146°	2.54

CS[N@]1C[C@@H]1C(F)(F)F:

conformer	shape	relative energy (kJ/mol)
1	C1-S2-N3-C4 -141°; C4-C5-C6-F7 -147°	0.00
2	C1-S2-N3-C4 177°; C4-C5-C6-F7 -138°	0.77

CC(=O)O/N=C\n1ncnn1:

conformer	shape	relative energy (kJ/mol)
1	C1-C2-O4-N5 180°; C2-O4-N5-C6 180°; N5-C6-N7-N8 180°	0.00
2	C1-C2-O4-N5 180°; C2-O4-N5-C6 180°; N5-C6-N7-N8 -1°	0.18
3	C1-C2-O4-N5 175°; C2-O4-N5-C6 173°; N5-C6-N7-N8 -180°	0.21
4	C1-C2-O4-N5 0°; C2-O4-N5-C6 -180°; N5-C6-N7-N8 0°	4.32